Electron affinities of radicals, computed (gas phase, 298.15 K, machine-learned potential, ±0.02 eV):

radical: anion | electron affinity (eV)
C=CCC=CC(=O)[CH]OC: C=CCC=CC(=O)[CH-]OC | 1.681
[CH2]C(=O)NCC(=O)C=CCC=C: C=CCC=CC(=O)CNC([CH2-])=O | 1.791
C=CCC=CC(=O)[CH]F: C=CCC=CC(=O)[CH-]F | 1.973
C=CCC=CC(=O)[CH]S: C=CCC=CC(=O)[CH-]S | 2.015
C=CCC=CC(=O)[CH]NC(C)=O: C=CCC=CC(=O)[CH-]NC(C)=O | 2.026
C=CCC=CC(=O)[CH]C(C)(C)C: C=CCC=CC(=O)[CH-]C(C)(C)C | 2.049
[CH2]C(=O)OCC(=O)C=CCC=C: C=CCC=CC(=O)COC([CH2-])=O | 2.183
[CH2]S(=O)(=O)CC(=O)C=CCC=C: C=CCC=CC(=O)CS([CH2-])(=O)=O | 2.490
C=CCC=CC(=O)C[S]: C=CCC=CC(=O)C[S-] | 2.553
C=CCC=CC(=O)[CH]C(F)(F)F: C=CCC=CC(=O)[CH-]C(F)(F)F | 2.846
C=CCC=CC(=O)C[N]C(C)=O: C=CCC=CC(=O)C[N-]C(C)=O | 3.067
C=CCC=CC(=O)[CH]S(C)(=O)=O: C=CCC=CC(=O)[CH-]S(C)(=O)=O | 3.194